**Effects of one substituent, calculated (isolated molecules, 298.15 K, from a machine-learned potential, ±0.6 kcal/mol)**

Bond dissociation enthalpy

substituent	molecule	product	bond dissociation enthalpy (kcal/mol)
vinyl	C=CCCCCC[N+](=O)[O-]	C=C[CH]CCCC[N+](=O)[O-] + [H]	85.6
phenyl	O=[N+]([O-])CCCCCc1ccccc1	O=[N+]([O-])CCCC[CH]c1ccccc1 + [H]	88.5
formyl	O=CCCCCC[N+](=O)[O-]	O=C[CH]CCCC[N+](=O)[O-] + [H]	91.0
amino	NCCCCC[N+](=O)[O-]	N[CH]CCCC[N+](=O)[O-] + [H]	92.4
mercapto	O=[N+]([O-])CCCCCS	O=[N+]([O-])CCCC[CH]S + [H]	93.8
methoxycarbonyl	COC(=O)CCCCC[N+](=O)[O-]	COC(=O)[CH]CCCC[N+](=O)[O-] + [H]	94.5
hydroxy	O=[N+]([O-])CCCCCO	O=[N+]([O-])CCCC[CH]O + [H]	94.7
carbamoyl	NC(=O)CCCCC[N+](=O)[O-]	NC(=O)[CH]CCCC[N+](=O)[O-] + [H]	94.8
methoxy	COCCCCC[N+](=O)[O-]	CO[CH]CCCC[N+](=O)[O-] + [H]	94.9
nitro	O=[N+]([O-])CCCCC[N+](=O)[O-]	O=[N+]([O-])[CH]CCCC[N+](=O)[O-] + [H]	96.0
cyclopropyl	O=[N+]([O-])CCCCCC1CC1	O=[N+]([O-])CCCC[CH]C1CC1 + [H]	96.6
acetoxy	CC(=O)OCCCCC[N+](=O)[O-]	CC(=O)O[CH]CCCC[N+](=O)[O-] + [H]	97.6
aminomethyl	NCCCCCC[N+](=O)[O-]	NC[CH]CCCC[N+](=O)[O-] + [H]	98.5
ethyl	CCCCCCC[N+](=O)[O-]	CC[CH]CCCC[N+](=O)[O-] + [H]	98.7
isopropyl	CC(C)CCCCC[N+](=O)[O-]	CC(C)[CH]CCCC[N+](=O)[O-] + [H]	98.8
methyl	CCCCCC[N+](=O)[O-]	C[CH]CCCC[N+](=O)[O-] + [H]	98.8
bromo	O=[N+]([O-])CCCCCBr	O=[N+]([O-])CCCC[CH]Br + [H]	98.9
hydroxymethyl	O=[N+]([O-])CCCCCCO	O=[N+]([O-])CCCC[CH]CO + [H]	99.5
fluoro	O=[N+]([O-])CCCCCF	O=[N+]([O-])CCCC[CH]F + [H]	99.6
trifluoromethyl	O=[N+]([O-])CCCCCC(F)(F)F	O=[N+]([O-])CCCC[CH]C(F)(F)F + [H]	102.6

Deprotonation enthalpy

substituent	molecule	product	deprotonation enthalpy (kcal/mol)
methylsulfonyl	CN(C)c1ccc2c(S(C)(=O)=O)c[nH]c2c1	CN(C)c1ccc2c(S(C)(=O)=O)c[n-]c2c1	332.8
cyano	CN(C)c1ccc2c(C#N)c[nH]c2c1	CN(C)c1ccc2c(C#N)c[n-]c2c1	334.2
formyl	CN(C)c1ccc2c(C=O)c[nH]c2c1	CN(C)c1ccc2c(C=O)c[n-]c2c1	336.2
carboxy	CN(C)c1ccc2c(C(=O)O)c[nH]c2c1	CN(C)c1ccc2c(C(=O)O)c[n-]c2c1	337.6
carbamoyl	CN(C)c1ccc2c(C(N)=O)c[nH]c2c1	CN(C)c1ccc2c(C(N)=O)c[n-]c2c1	339.0
acetamido	CC(=O)Nc1c[nH]c2cc(N(C)C)ccc12	CC(=O)Nc1c[n-]c2cc(N(C)C)ccc12	341.6
ethynyl	C#Cc1c[nH]c2cc(N(C)C)ccc12	C#Cc1c[n-]c2cc(N(C)C)ccc12	342.6
chloro	CN(C)c1ccc2c(Cl)c[nH]c2c1	CN(C)c1ccc2c(Cl)c[n-]c2c1	343.0
phenyl	CN(C)c1ccc2c(-c3ccccc3)c[nH]c2c1	CN(C)c1ccc2c(-c3ccccc3)c[n-]c2c1	343.7
methylthio	CSc1c[nH]c2cc(N(C)C)ccc12	CSc1c[n-]c2cc(N(C)C)ccc12	343.7
vinyl	C=Cc1c[nH]c2cc(N(C)C)ccc12	C=Cc1c[n-]c2cc(N(C)C)ccc12	344.2
acetoxy	CC(=O)Oc1c[nH]c2cc(N(C)C)ccc12	CC(=O)Oc1c[n-]c2cc(N(C)C)ccc12	345.1
hydroxymethyl	CN(C)c1ccc2c(CO)c[nH]c2c1	CN(C)c1ccc2c(CO)c[n-]c2c1	345.2
tert-butyl	CN(C)c1ccc2c(C(C)(C)C)c[nH]c2c1	CN(C)c1ccc2c(C(C)(C)C)c[n-]c2c1	349.5
hydroxy	CN(C)c1ccc2c(O)c[nH]c2c1	CN(C)c1ccc2c(O)c[n-]c2c1	349.8
cyclopropyl	CN(C)c1ccc2c(C3CC3)c[nH]c2c1	CN(C)c1ccc2c(C3CC3)c[n-]c2c1	349.9
isopropyl	CC(C)c1c[nH]c2cc(N(C)C)ccc12	CC(C)c1c[n-]c2cc(N(C)C)ccc12	350.1
methoxy	COc1c[nH]c2cc(N(C)C)ccc12	COc1c[n-]c2cc(N(C)C)ccc12	350.1
ethyl	CCc1c[nH]c2cc(N(C)C)ccc12	CCc1c[n-]c2cc(N(C)C)ccc12	350.8
methyl	Cc1c[nH]c2cc(N(C)C)ccc12	Cc1c[n-]c2cc(N(C)C)ccc12	351.2